# Enthalpies of isomers of C10H7N3S (computed, isolated molecules, 298.15 K, from a machine-learned potential, ±0.6 kcal/mol)

isomer	relative enthalpy (kcal/mol)
N#Cc1ccc(-c2cc(S)[nH]n2)cc1	0.0
C#CNC(=S)Nc1ccc(C#N)cc1	34.0